Enthalpies of homolysis of NC1CC(Cl)OC1=O, calculated (isolated molecules, 298.15 K, from a machine-learned potential, ±0.5 kcal/mol)

bond: radicals formed; enthalpy of homolysis (kcal/mol)
C-N: [NH2] + O=C1[CH]CC(Cl)O1; 81.9
C-Cl: NC1C[CH]OC1=O + [Cl]; 83.4
N-H: [NH]C1CC(Cl)OC1=O + [H]; 100.9
C-H: N[C]1CC(Cl)OC1=O + [H]; 80.8
C-H: NC1[CH]C(Cl)OC1=O + [H]; 100.2
C-H: NC1C[C](Cl)OC1=O + [H]; 97.8